## Bonds broken and formed, computed (gas phase, 298.15 K, bond dissociation enthalpies in kcal/mol, ±0.5 kcal/mol)

CC(CF)CBr + bromine (BrBr) -> CC(Br)(CF)CBr + hydrogen bromide (Br)
Broken: C-H in CC(CF)CBr 94.6, Br-Br in bromine (BrBr) 46.0
Formed: C-Br in CC(Br)(CF)CBr 65.9, H-Br in hydrogen bromide (Br) 87.2
ΔH = 140.6 - 153.1 = -12.5 kcal/mol

NCc1ccc(CO)s1 + chlorine (ClCl) -> hydrogen chloride (Cl) + NC(Cl)c1ccc(CO)s1
Broken: H-C in NCc1ccc(CO)s1 79.1, Cl-Cl in chlorine (ClCl) 57.8
Formed: H-Cl in hydrogen chloride (Cl) 103.0, C-Cl in NC(Cl)c1ccc(CO)s1 66.8
ΔH = 136.9 - 169.8 = -32.9 kcal/mol